## Bonds broken and formed, computed (isolated molecules, 298.15 K, bond dissociation enthalpies in kJ/mol, ±2 kJ/mol)

C[Si](C)(C)COCc1ccncc1 + Br (hydrogen bromide) → Brc1ccncc1 + COC[Si](C)(C)C: ΔH 39.0 kJ/mol
  broken: C-C in C[Si](C)(C)COCc1ccncc1 415.3, Br-H in Br (hydrogen bromide) 364.7
  formed: C-Br in Brc1ccncc1 339.1, C-H in COC[Si](C)(C)C 401.9

ClCOCBr + F (hydrogen fluoride) → FC(Cl)OCBr + [H][H] (hydrogen): ΔH 69.1 kJ/mol
  broken: C-H in ClCOCBr 410.4, F-H in F (hydrogen fluoride) 570.3
  formed: C-F in FC(Cl)OCBr 476.2, H-H in [H][H] (hydrogen) 435.4